**Bonds broken and formed, computed (isolated molecules, 298.15 K, bond dissociation enthalpies in kcal/mol, from a machine-learned potential, ±0.5 kcal/mol)**

O=C(O)CN=CCC(F)(F)F + C → COC(=O)CN=CCC(F)(F)F + [H][H]
Broken: O-H in O=C(O)CN=CCC(F)(F)F 110.4, C-H in C 104.7
Formed: O-C in COC(=O)CN=CCC(F)(F)F 88.7, H-H in [H][H] 104.1
ΔH = 215.1 - 192.8 = 22.3 kcal/mol